Heats of reaction, calculated (gas phase, 298.15 K, ±0.6 to 1.3 kcal/mol)

| reaction | type | reaction enthalpy (kcal/mol) | Gibbs energy of reaction (kcal/mol) |
| --- | --- | --- | --- |
| CC1Cc2cccnc2NC1O + ClCl → CC1Cc2c(Cl)ccnc2NC1O + Cl | chlorination of the aromatic ring | -30.3 | -29.7 |
| CC1Cc2cnoc2C1 + ClCl → CC1(Cl)Cc2cnoc2C1 + Cl | chlorination of a saturated carbon | -31.5 | -30.6 |
| CC1Cc2nnccc2O1 + O[N+](=O)[O-] → CC1Cc2nncc([N+](=O)[O-])c2O1 + O | nitration of the aromatic ring with nitric acid | -23.6 | -22.4 |
| CC1NC(C=Cn2ncnn2)(NS(=O)(=O)c2ncncc2F)CO1 + O[N+](=O)[O-] → CC1NC(C=Cn2ncnn2)(NS(=O)(=O)c2nc([N+](=O)[O-])ncc2F)CO1 + O | nitration of the aromatic ring with nitric acid | -23.8 | -22.0 |
| CC1NC(CCCc2nc(B(O)O)ns2)CCC1O → CC1C=CCC(CCCc2nc(B(O)O)ns2)N1 + O | loss of water | 10.8 | -0.4 |
| CC1NC(CCN)C(COC(=O)O)CO1 + CO → COC(=O)OCC1COC(C)NC1CCN + O | esterification with methanol | -1.6 | -1.2 |
| CC1NCC([N+](=O)[O-])O1 + ClCl → CC1(Cl)NCC([N+](=O)[O-])O1 + Cl | chlorination of a saturated carbon | -31.9 | -31.1 |
| CC1NCC2CCCC2N1 + ClCl → CC1NCC2CC(Cl)CC2N1 + Cl | chlorination of a saturated carbon | -31.5 | -30.8 |
| CC1NCCC1C=O + OO → CC1NCCC1C(=O)O + O | oxidation of the C(=O)-H group with hydrogen peroxide | -89.2 | -86.8 |
| CC1NCCC1P(C)C + ClCl → CC1NCC(Cl)C1P(C)C + Cl | chlorination of a saturated carbon | -32.1 | -31.4 |
| CC1NCCC2CCOC21 + ClCl → CC1NCCC2C(Cl)COC12 + Cl | chlorination of a saturated carbon | -28.5 | -28.0 |